**Reaction thermochemistry (calculated, gas phase, 298.15 K, ±3 kJ/mol)**

| reaction | ΔH (kJ/mol) | ΔG (kJ/mol) |
| --- | --- | --- |
| O=Cc1cnc(Cl)cc1C(=O)O + Cl (hydrogen chloride) → O=Cc1cnccc1C(=O)O + ClCl (chlorine) | 125 | 126 |
| O=C(O)c1ccncc1CO → O=Cc1cnccc1C(=O)O + [H][H] (hydrogen) | 84 | 48 |
| O=Cc1c(C(=O)O)ccnc1[N+](=O)[O-] + O (water) → O=Cc1cnccc1C(=O)O + O[N+](=O)[O-] (nitric acid) | 95 | 91 |
| Cc1ccncc1C=O + O=CO (formic acid) → O=Cc1cnccc1C(=O)O + C (methane) | -13 | -2 |
| COC(O)c1cnccc1C(=O)O → O=Cc1cnccc1C(=O)O + CO (methanol) | 54 | 1 |
| CNC(=O)c1ccncc1C=O + O (water) → O=Cc1cnccc1C(=O)O + CN (methylamine) | 40 | 37 |
| O=C(O)c1ccncc1C=NO + O (water) → O=Cc1cnccc1C(=O)O + NO (hydroxylamine) | 60 | 57 |
| N#CC(O)c1cnccc1C(=O)O → O=Cc1cnccc1C(=O)O + C#N (hydrogen cyanide) | 58 | 12 |